# Conformers of C=C[C@H](CN)C[C@@H](Br)C=C, calculated (gas phase, atoms numbered as in the SMILES, hydrogens last, ±0.4 kJ/mol)

conformer	shape	ΔE (kJ/mol)
1	C1-C2-C3-C4 121°; C2-C3-C4-N5 -73°; C3-C4-N5-H17 179°; C2-C3-C6-C7 175°; C3-C6-C7-Br8 58°	0.0
2	C1-C2-C3-C4 -117°; C2-C3-C4-N5 176°; C3-C4-N5-H17 80°; C2-C3-C6-C7 -61°; C3-C6-C7-Br8 175°	2.0
3	C1-C2-C3-C4 -112°; C2-C3-C4-N5 61°; C3-C4-N5-H17 179°; C2-C3-C6-C7 177°; C3-C6-C7-Br8 59°	7.3
4	C1-C2-C3-C4 15°; C2-C3-C4-N5 64°; C3-C4-N5-H17 68°; C2-C3-C6-C7 -171°; C3-C6-C7-Br8 60°	7.7
5	C1-C2-C3-C4 -124°; C2-C3-C4-N5 -66°; C3-C4-N5-H17 -78°; C2-C3-C6-C7 178°; C3-C6-C7-Br8 61°	9.1